## Isomers (computed, gas phase, 298.15 K, from a machine-learned potential, ±0.8 kcal/mol)

### C20H22N4

isomer: enthalpy above the lowest of these (kcal/mol)
- NCc1cc2cc3cnc(/C=C/N4CCCCC4)cc3cc2cn1: 0.0
- C=C[C@H]1CCCCC[C@@H]1/C=N/c1nc2c(ccc3cccnc32)[nH]1: 4.1
- NN(CNc1ccc2c(c1)CCCC2)c1cccc2ccncc12: 12.3
- C[C@H](C/N=N/c1ccc2ccccc2n1)c1ccc(N(C)C)cc1: 28.8

### C8H7N3O3

- COC(=O)c1nc(C#N)cc(CO)n1: 0.0
- COc1c([N+](=O)[O-])ccc2c[nH]nc12: 73.6